**Computed bond dissociation enthalpies of O=C(O)CSCC(F)(F)F (isolated molecules, 298.15 K, ±0.5 kcal/mol)**

bond: radicals formed, bond dissociation enthalpy (kcal/mol)
- C-O: O=[C]CSCC(F)(F)F + [OH], 108.2
- C-C: O=[C]O + [CH2]SCC(F)(F)F, 84.8
- C-S: [CH2]C(=O)O + FC(F)(F)C[S], 69.2
- C-S: O=C(O)C[S] + [CH2]C(F)(F)F, 75.9
- C-C: [CH2]SCC(=O)O + F[C](F)F, 92.1
- C-F: O=C(O)CSC[C](F)F + [F], 125.9
- O-H: [O]C(=O)CSCC(F)(F)F + [H], 109.7
- C-H: O=C(O)[CH]SCC(F)(F)F + [H], 87.2
- C-H: O=C(O)CS[CH]C(F)(F)F + [H], 96.3